A relaxed molecule, computed positions (Å). Atoms in the order of the SMILES, hydrogens last

C=CO[C@@H](/C=C\O)c1ccc(C(F)(F)F)cc1

Double bonds: C1=C2, C5=C6
Aromatic bonds: C8:C9, C8:C17, C9:C10, C10:C11, C11:C16, C16:C17

C4 [C@@H]: H21, C5, C8 clockwise seen from O3
C5=C6 Z: C4 and O7 on the same side

Positions:
C1 1.827 -1.905 1.603
C2 0.575 -2.347 1.668
O3 -0.409 -2.217 0.731
C4 -0.067 -1.572 -0.497
C5 -1.145 -1.854 -1.502
C6 -2.269 -2.560 -1.342
O7 -2.702 -3.206 -0.236
C8 0.101 -0.079 -0.309
C9 1.124 0.599 -0.962
C10 1.248 1.978 -0.841
C11 0.342 2.679 -0.055
C12 0.503 4.158 0.126
F13 -0.669 4.766 0.341
F14 1.287 4.445 1.176
F15 1.063 4.734 -0.943
C16 -0.684 2.008 0.606
C17 -0.806 0.633 0.473
H18 2.224 -1.340 0.776
H19 2.478 -2.111 2.437
H20 0.199 -2.888 2.524
H21 0.883 -1.991 -0.850
H22 -0.990 -1.404 -2.472
H23 -2.963 -2.664 -2.162
H24 -2.030 -3.084 0.446
H25 1.832 0.049 -1.569
H26 2.040 2.503 -1.353
H27 -1.386 2.562 1.211
H28 -1.607 0.108 0.974